Computed proton affinities of FC(F)(F)OC(=Cc1cccs1)C1CC1 (gas phase, 298.15 K, from a machine-learned potential, ±0.6 kcal/mol):

ion formed	atom	proton affinity (kcal/mol)
FC(F)(F)[OH+]C(=Cc1cccs1)C1CC1	O	175.1